Bonds broken and formed, computed (isolated molecules, 298.15 K, bond dissociation enthalpies in kJ/mol, ±2 kJ/mol)

C#Cc1cnc(C)nc1 + [H][H] -> C#Cc1cncnc1 + C
Broken: C-C in C#Cc1cnc(C)nc1 432.9, H-H in [H][H] 435.4
Formed: C-H in C#Cc1cncnc1 458.0, C-H in C 438.0
ΔH = 868.3 - 896.0 = -27.7 kJ/mol